Vibrations (calculated, isolated molecules, harmonic)

CCCC(=O)SCc1ccc(N)cc1, C11H15NOS

Vibrational wavenumbers, cm⁻¹: 12, 28, 44, 70, 95, 117, 165, 185, 222, 273, 278, 312, 323, 380, 390, 399, 416, 479, 494, 540, 586, 628, 651, 696, 711, 751, 782, 802, 828, 846, 856, 871, 886, 903, 954, 974, 1020, 1034, 1071, 1091, 1101, 1144, 1150, 1180, 1200, 1234, 1247, 1276, 1291, 1306, 1341, 1360, 1370, 1376, 1425, 1454, 1474, 1478, 1495, 1508, 1511, 1559, 1634, 1656, 1674, 1735, 3034, 3046, 3052, 3073, 3089, 3101, 3114, 3118, 3135, 3164, 3172, 3181, 3202, 3566, 3668
Zero-point energy: 634 kJ/mol
Entropy at 298.15 K (vibrations below 60 cm^-1 counted as 60): 508.2 J/(mol K)
Rotational constants (GHz): 0.971, 0.363, 0.314

C=CC/C=C\C=N\CC, C8H13N

Vibrational wavenumbers, cm⁻¹: 12, 47, 104, 113, 160, 170, 236, 250, 329, 406, 461, 492, 545, 604, 631, 782, 817, 895, 916, 942, 959, 973, 998, 1013, 1024, 1075, 1093, 1128, 1141, 1183, 1236, 1268, 1296, 1326, 1346, 1361, 1383, 1412, 1444, 1455, 1493, 1497, 1498, 1517, 1665, 1690, 1706, 2977, 3025, 3036, 3044, 3066, 3071, 3123, 3132, 3147, 3157, 3159, 3187, 3243
Zero-point energy: 505 kJ/mol
Entropy at 298.15 K (vibrations below 60 cm^-1 counted as 60): 423.7 J/(mol K)
Rotational constants (GHz): 2.997, 0.676, 0.613

C[C@@H](F)CCC(C)(C)C, C8H17F

Vibrational wavenumbers, cm⁻¹: 31, 74, 125, 131, 229, 233, 237, 272, 280, 291, 335, 364, 407, 418, 453, 498, 509, 758, 774, 859, 935, 945, 948, 953, 956, 960, 1034, 1042, 1080, 1110, 1139, 1168, 1216, 1241, 1291, 1293, 1308, 1352, 1378, 1388, 1401, 1402, 1415, 1427, 1430, 1476, 1487, 1490, 1493, 1494, 1497, 1507, 1515, 1515, 1525, 3010, 3022, 3024, 3029, 3037, 3044, 3048, 3065, 3090, 3097, 3099, 3101, 3104, 3106, 3110, 3129, 3137
Zero-point energy: 624 kJ/mol
Entropy at 298.15 K (vibrations below 60 cm^-1 counted as 60): 432.2 J/(mol K)
Rotational constants (GHz): 2.954, 0.733, 0.690

C=C(C)[C@@H](CO)CCC, C8H16O

Vibrational wavenumbers, cm⁻¹: 57, 83, 98, 136, 166, 176, 217, 255, 281, 332, 355, 423, 437, 451, 516, 588, 721, 746, 784, 882, 896, 925, 947, 990, 1020, 1030, 1048, 1070, 1101, 1106, 1143, 1156, 1218, 1246, 1280, 1319, 1325, 1362, 1372, 1388, 1392, 1415, 1421, 1435, 1458, 1484, 1492, 1496, 1506, 1510, 1516, 1526, 1694, 2998, 3020, 3033, 3036, 3036, 3048, 3064, 3073, 3090, 3097, 3110, 3118, 3129, 3137, 3226, 3792
Zero-point energy: 598 kJ/mol
Entropy at 298.15 K (vibrations below 60 cm^-1 counted as 60): 430.7 J/(mol K)
Rotational constants (GHz): 1.960, 1.097, 0.948